Isomers (computed, isolated molecules, 298.15 K)

C7H9NO3S (±0.2 kcal/mol)

| isomer | ΔH relative to the lowest isomer listed (kcal/mol) |
| --- | --- |
| C=C/C=C(\C(=O)C(N)=O)[S@@](C)=O | 0.0 |
| C=C/C=C(/C(=O)C(N)=O)[S@@](C)=O | 0.6 |

C11H10O (±0.5 kcal/mol)

| isomer | ΔH relative to the lowest isomer listed (kcal/mol) |
| --- | --- |
| Cc1ccc2cccc(O)c2c1 | 0.0 |
| Cc1cccc2ccc(O)cc12 | 0.1 |
| OCc1ccc2ccccc2c1 | 6.9 |
| COc1ccc2ccccc2c1 | 12.7 |

C8H15OP (±0.2 kcal/mol)

| isomer | ΔH relative to the lowest isomer listed (kcal/mol) |
| --- | --- |
| CP(C)/C=C/[C@@H](O)C1CC1 | 0.0 |
| CP(C)/C=C\[C@@H](O)C1CC1 | 1.0 |

C5H10ClNOS (±0.4 kcal/mol)

| isomer | ΔH relative to the lowest isomer listed (kcal/mol) |
| --- | --- |
| CC(=O)NCSCCCl | 0.0 |
| CSCN(C)C(=O)CCl | 11.1 |
| C/N=C(\CCCl)[S@@](C)=O | 41.5 |
| CS[C@@H]1CN(Cl)CCO1 | 47.3 |

C12H14O (±0.6 kcal/mol)

| isomer | ΔH relative to the lowest isomer listed (kcal/mol) |
| --- | --- |
| C=C/C=C/[C@@H](O)c1ccc(C)cc1 | 0.0 |
| C=C/C=C/[C@@H](O)Cc1ccccc1 | 0.2 |

C15H28N4O (±0.9 kcal/mol)

| isomer | ΔH relative to the lowest isomer listed (kcal/mol) |
| --- | --- |
| C[C@@H]1CCN[C@H]2C[C@@H](NC(=O)[C@H]3CCCCN3)CN[C@H]12 | 0.0 |
| C1C[C@@H]2NCN(CO[C@@]34CCCN[C@@H]3CNCC4)[C@@H]2C1 | 34.1 |
| CC(C)N(N)[C@@H](C(C)(C)C)C(C)(C)c1ncc(O)cn1 | 44.1 |

C16H24O3 (±0.3 kcal/mol)

| isomer | ΔH relative to the lowest isomer listed (kcal/mol) |
| --- | --- |
| CO[C@@]1([C@H](O)c2ccccc2)CCC[C@@H](CCO)C1 | 0.0 |
| CO[C@@]1([C@H](O)c2ccccc2)CCC[C@H](CCO)C1 | 0.3 |
| CO[C@@]1([C@@H](O)c2ccccc2)CCC[C@H](CCO)C1 | 1.0 |
| CO[C@@]1([C@@H](O)c2ccccc2)CCC[C@@H](CCO)C1 | 1.4 |

C12H11N5O3 (±0.9 kcal/mol)

| isomer | ΔH relative to the lowest isomer listed (kcal/mol) |
| --- | --- |
| O=CCC(=O)Nc1ncncc1COc1ccncn1 | 0.0 |
| O=Cn1nnc(NC(=O)CCC(=O)c2ccccc2)n1 | 21.1 |
| O/N=C(\COc1ncncn1)c1cccc(/C=N/O)c1 | 70.7 |
| CNc1ccccc1C(=O)Nc1ccnnc1[N+](=O)[O-] | 75.2 |
| O=[N+]([O-])c1cccc(/N=N/c2cccnn2)c1CCO | 118.0 |